Heats of reaction (computed, isolated molecules, 298.15 K, machine-learned potential, ±0.6 kcal/mol)

| reaction | type | ΔH (kcal/mol) | ΔG (kcal/mol) |
| --- | --- | --- | --- |
| CC(=O)NCO[SiH3] + ClCl (chlorine) ⇌ CC(=O)NC(Cl)O[SiH3] + Cl (hydrogen chloride) | chlorination of a saturated carbon | -32.3 | -31.4 |
| C=CC1CC2CCCC1C2 + Cl (hydrogen chloride) ⇌ ClCCC1CC2CCCC1C2 | addition of hydrogen chloride to the C=C bond | -15.0 | -4.2 |
| COc1cc(SC)oc1Br + ClCl (chlorine) ⇌ CSc1cc(OCCl)c(Br)o1 + Cl (hydrogen chloride) | chlorination of a saturated carbon | -30.3 | -29.2 |